Bond lengths and angles (computed, isolated molecules, atoms numbered as in the SMILES, hydrogens last):

C[C@@H]1CC[C@@H](F)CN1:

bond: length (Å)
C1-C2: 1.515
C2-C3: 1.523
C3-C4: 1.527
C4-C5: 1.511
C5-F6: 1.393
C5-C7: 1.514
C7-N8: 1.456
N8-C2: 1.461

angle: value (degrees)
C1-C2-C3: 112.0
C1-C2-N8: 109.5
C3-C2-N8: 108.0
C2-C3-C4: 111.1
C3-C4-C5: 110.0
C4-C5-F6: 109.4
C4-C5-C7: 110.9
F6-C5-C7: 108.6
C5-C7-N8: 108.0
C7-N8-C2: 112.2

C[C@@H]1CC[C@H](F)CN1:

bond: length (Å)
C1-C2: 1.516
C2-C3: 1.528
C3-C4: 1.526
C4-C5: 1.513
C5-F6: 1.402
C5-C7: 1.516
C7-N8: 1.454
N8-C2: 1.463

angle: value (degrees)
C1-C2-C3: 111.8
C1-C2-N8: 109.1
C3-C2-N8: 112.5
C2-C3-C4: 111.1
C3-C4-C5: 111.1
C4-C5-F6: 108.4
C4-C5-C7: 111.7
F6-C5-C7: 107.8
C5-C7-N8: 113.8
C7-N8-C2: 112.4